**Calculated geometry and vibrations (isolated molecules, Å, at the energy minimum)**

CCc1ncc(C(F)(F)F)cn1, C7H7F3N2:

19
CCc1ncc(C(F)(F)F)cn1
C -2.0460 -1.7586 -1.5657
C -1.9843 -1.3820 -0.0855
C -0.8004 -0.5087 0.1828
N -0.9759 0.8136 0.0578
C 0.0915 1.5801 0.2610
C 1.3290 1.0447 0.5872
C 2.5279 1.9146 0.7897
F 2.1881 3.1172 1.2627
F 3.3916 1.3683 1.6503
F 3.1924 2.1180 -0.3552
C 1.4087 -0.3363 0.6894
N 0.3525 -1.1189 0.4885
H -2.1320 -0.8657 -2.1832
H -1.1469 -2.2976 -1.8603
H -2.9066 -2.3952 -1.7610
H -1.8982 -2.2787 0.5244
H -2.8841 -0.8405 0.1990
H -0.0467 2.6495 0.1703
H 2.3394 -0.8239 0.9478

Harmonic vibrations (cm^-1): 3, 20, 62, 164, 165, 233, 249, 331, 359, 401, 429, 441, 526, 585, 622, 641, 655, 759, 802, 824, 840, 973, 998, 1000, 1043, 1074, 1092, 1121, 1187, 1191, 1219, 1268, 1294, 1332, 1362, 1376, 1409, 1427, 1482, 1496, 1507, 1522, 1604, 1650, 3044, 3076, 3117, 3130, 3140, 3189, 3189
Zero-point energy: 363 kJ/mol
Entropy at 298.15 K (vibrations below 60 cm^-1 counted as 60): 431.3 J/(mol K)
Rotational constants (GHz): 2.535, 0.476, 0.450

CCc1ncc(CN)cn1, C7H11N3:

21
CCc1ncc(CN)cn1
C 1.3836 -3.1605 0.3104
C 1.4401 -2.0291 1.3355
C 0.7600 -0.8027 0.8095
N -0.5561 -0.6888 1.0383
C -1.1578 0.3885 0.5401
C -0.4785 1.3660 -0.1825
C -1.1712 2.5850 -0.7204
N -2.3970 2.2040 -1.4199
C 0.8742 1.1320 -0.3715
N 1.5052 0.0610 0.1148
H 0.3499 -3.4186 0.0845
H 1.8733 -2.8600 -0.6149
H 1.8836 -4.0501 0.6892
H 2.4757 -1.7810 1.5594
H 0.9409 -2.3336 2.2536
H -2.2226 0.4808 0.7137
H -1.4560 3.2360 0.1076
H -0.4600 3.1466 -1.3365
H -2.1715 1.6654 -2.2463
H -2.8964 3.0267 -1.7290
H 1.4806 1.8325 -0.9356

Harmonic vibrations (cm^-1): 23, 42, 80, 178, 217, 243, 256, 335, 398, 407, 449, 497, 605, 658, 735, 800, 821, 846, 853, 955, 996, 999, 1003, 1054, 1076, 1081, 1094, 1180, 1205, 1254, 1265, 1293, 1309, 1327, 1373, 1407, 1416, 1440, 1477, 1492, 1506, 1518, 1520, 1600, 1642, 1661, 2993, 3042, 3064, 3071, 3113, 3124, 3135, 3152, 3180, 3503, 3593
Zero-point energy: 470 kJ/mol
Entropy at 298.15 K (vibrations below 60 cm^-1 counted as 60): 411.6 J/(mol K)
Rotational constants (GHz): 3.639, 0.711, 0.660

CCc1ncc(CO)cn1, C7H10N2O:

20
CCc1ncc(CO)cn1
C -1.3119 -1.5146 2.5665
C -1.9657 -1.1748 1.2280
C -1.0000 -0.4647 0.3307
N -1.0559 0.8686 0.2928
C -0.1643 1.4781 -0.4928
C 0.7790 0.7925 -1.2406
C 1.7826 1.4884 -2.1114
O 3.1205 1.2345 -1.7093
C 0.7516 -0.5947 -1.1120
N -0.1224 -1.2293 -0.3388
H -2.0098 -2.0462 3.2107
H -0.4375 -2.1450 2.4127
H -0.9970 -0.6068 3.0798
H -2.2877 -2.0897 0.7331
H -2.8298 -0.5323 1.3826
H -0.2135 2.5612 -0.5267
H 1.7180 1.1230 -3.1348
H 1.5708 2.5612 -2.1273
H 3.2108 1.5005 -0.7917
H 1.4622 -1.2102 -1.6515

Harmonic vibrations (cm^-1): 26, 39, 75, 177, 218, 245, 274, 336, 397, 405, 453, 498, 622, 658, 748, 800, 827, 853, 948, 985, 998, 999, 1052, 1071, 1083, 1094, 1192, 1218, 1258, 1267, 1296, 1327, 1362, 1374, 1407, 1421, 1435, 1477, 1492, 1507, 1517, 1520, 1600, 1643, 3025, 3043, 3071, 3103, 3114, 3126, 3136, 3153, 3165, 3833
Zero-point energy: 436 kJ/mol
Entropy at 298.15 K (vibrations below 60 cm^-1 counted as 60): 410.8 J/(mol K)
Rotational constants (GHz): 3.589, 0.707, 0.661

CCc1ncc(N(C)C)cn1, C8H13N3:

24
CCc1ncc(N(C)C)cn1
C 2.4560 2.4603 -1.9776
C 0.9299 2.4816 -1.9139
C 0.4171 1.3688 -1.0514
N 0.2769 1.6117 0.2545
C -0.1282 0.6057 1.0250
C -0.3916 -0.6779 0.5290
N -0.7642 -1.7377 1.3452
C -1.2935 -1.3973 2.6512
C -1.4031 -2.8650 0.6950
C -0.2329 -0.8064 -0.8571
N 0.1710 0.1936 -1.6363
H 2.8052 1.5155 -2.3921
H 2.8318 3.2683 -2.6034
H 2.8793 2.5740 -0.9803
H 0.5142 2.3653 -2.9133
H 0.5877 3.4278 -1.4983
H -0.2445 0.8357 2.0748
H -0.5386 -0.8923 3.2502
H -1.5618 -2.3154 3.1662
H -2.1800 -0.7537 2.5942
H -2.3164 -2.5816 0.1577
H -1.6580 -3.6025 1.4506
H -0.7214 -3.3371 -0.0095
H -0.4350 -1.7415 -1.3605

Harmonic vibrations (cm^-1): 19, 62, 65, 165, 181, 184, 223, 268, 273, 376, 376, 422, 446, 481, 544, 551, 650, 708, 798, 811, 837, 913, 949, 966, 998, 1049, 1073, 1086, 1093, 1132, 1162, 1206, 1208, 1270, 1284, 1301, 1339, 1376, 1383, 1407, 1436, 1454, 1480, 1486, 1496, 1498, 1506, 1512, 1515, 1524, 1536, 1584, 1634, 2983, 2988, 3040, 3068, 3093, 3094, 3110, 3121, 3132, 3137, 3145, 3192, 3192
Zero-point energy: 542 kJ/mol
Entropy at 298.15 K (vibrations below 60 cm^-1 counted as 60): 437.7 J/(mol K)
Rotational constants (GHz): 3.098, 0.592, 0.525

CCc1ncc(SC)cn1, C7H10N2S:

20
CCc1ncc(SC)cn1
C -0.9802 -2.6142 -1.9565
C 0.4201 -2.2479 -1.4675
C 0.3644 -1.1278 -0.4754
N 0.4411 0.1178 -0.9454
C 0.3583 1.1117 -0.0577
C 0.1957 0.8833 1.3040
S 0.0955 2.1114 2.5508
C 0.1134 3.6243 1.5821
C 0.1160 -0.4591 1.6835
N 0.1985 -1.4574 0.8147
H -1.6059 -2.9310 -1.1233
H -0.9348 -3.4270 -2.6790
H -1.4525 -1.7571 -2.4347
H 0.8845 -3.1091 -0.9905
H 1.0367 -1.9336 -2.3074
H 0.4271 2.1128 -0.4605
H 0.0140 4.4330 2.3014
H 1.0515 3.7416 1.0449
H -0.7261 3.6573 0.8915
H -0.0171 -0.7290 2.7249

Harmonic vibrations (cm^-1): 19, 42, 73, 177, 197, 231, 252, 304, 364, 396, 407, 425, 530, 652, 664, 749, 799, 812, 830, 932, 976, 977, 990, 998, 1046, 1075, 1092, 1146, 1200, 1268, 1297, 1331, 1360, 1377, 1404, 1408, 1473, 1478, 1490, 1495, 1506, 1519, 1577, 1610, 3042, 3048, 3071, 3113, 3124, 3135, 3138, 3153, 3159, 3191
Zero-point energy: 425 kJ/mol
Entropy at 298.15 K (vibrations below 60 cm^-1 counted as 60): 421.6 J/(mol K)
Rotational constants (GHz): 3.478, 0.572, 0.518

CN(C)c1cnc(C#N)nc1, C7H8N4:

19
CN(C)c1cnc(C#N)nc1
C -1.3412 -1.3001 1.4732
N -1.2370 -0.2866 0.4416
C -2.1786 0.8144 0.4985
C -0.0082 -0.0596 -0.1221
C 0.2696 1.0766 -0.9039
N 1.4425 1.2758 -1.4919
C 2.3713 0.3421 -1.2950
C 3.6471 0.5505 -1.9403
N 4.6668 0.7155 -2.4613
N 2.2477 -0.7585 -0.5554
C 1.0713 -0.9491 0.0286
H -2.3767 -1.3638 1.7923
H -0.7179 -1.0754 2.3450
H -1.0545 -2.2750 1.0832
H -2.4163 1.1673 -0.5033
H -1.8008 1.6582 1.0854
H -3.0995 0.4597 0.9506
H -0.4717 1.8465 -1.0607
H 0.9862 -1.8386 0.6357

Harmonic vibrations (cm^-1): 65, 81, 136, 139, 185, 186, 281, 283, 365, 429, 458, 486, 508, 557, 560, 664, 674, 796, 835, 911, 946, 966, 1040, 1089, 1136, 1156, 1208, 1234, 1285, 1308, 1313, 1391, 1436, 1457, 1478, 1495, 1499, 1514, 1517, 1540, 1572, 1624, 2292, 3001, 3005, 3094, 3095, 3145, 3154, 3203, 3204
Zero-point energy: 389 kJ/mol
Entropy at 298.15 K (vibrations below 60 cm^-1 counted as 60): 416.1 J/(mol K)
Rotational constants (GHz): 3.631, 0.608, 0.525